## Conformers (calculated, isolated molecules, atoms numbered as in the SMILES, hydrogens last, ±0.1 kcal/mol)

### C1CN[C@]23SCCC[C@H]2SC[C@@H]3C1

conformer: shape | energy above the lowest (kcal/mol)
1: differs in other angles | 0.00
2: differs in other angles | 2.89
3: differs in other angles | 3.17
4: differs in other angles | 5.86

### CC(=O)N(/C=C/C1(S(C)(=O)=O)COCOC1)[C@]1(Br)CCN[C@H]1O

1: C1-C2-N4-C5 11°; C2-N4-C5-C6 125°; C5-C6-C7-S8 -88°; C6-C7-S8-C9 -174°; C2-N4-C17-Br18 -76°; C6 on C7 equatorial; S8 on C7 axial; hydrogen bond O23-H···O3 1.96 Å | 0.00
2: C1-C2-N4-C5 -27°; C2-N4-C5-C6 -49°; C5-C6-C7-S8 -95°; C6-C7-S8-C9 -174°; C2-N4-C17-Br18 81°; C6 on C7 equatorial; S8 on C7 axial | 2.48
3: C1-C2-N4-C5 17°; C2-N4-C5-C6 -82°; C5-C6-C7-S8 -107°; C6-C7-S8-C9 -55°; C2-N4-C17-Br18 -72°; C6 on C7 axial; S8 on C7 equatorial; hydrogen bond O23-H···O3 1.96 Å | 2.72
4: C1-C2-N4-C5 -11°; C2-N4-C5-C6 70°; C5-C6-C7-S8 -120°; C6-C7-S8-C9 -50°; C2-N4-C17-Br18 72°; C6 on C7 axial; S8 on C7 equatorial | 5.74
5: C1-C2-N4-C5 18°; C2-N4-C5-C6 -79°; C5-C6-C7-S8 -99°; C6-C7-S8-C9 -174°; C2-N4-C17-Br18 175°; C6 on C7 equatorial; S8 on C7 axial | 6.42